Electron affinities of radicals, computed (isolated molecules, 298.15 K, from a machine-learned potential, ±2 kJ/mol):

radical,anion,electron affinity (kJ/mol)
COC(=O)[C]1CCCC(Br)C1,COC(=O)[C-]1CCCC(Br)C1,180
COC(=O)[C]1CCCC(C#N)C1,COC(=O)[C-]1CCCC(C#N)C1,187
COC(=O)C1CCC[C](C#N)C1,COC(=O)C1CCC[C-](C#N)C1,141
COC(=O)[C]1CCCC(C(=O)OO)C1,COC(=O)[C-]1CCCC(C(=O)OO)C1,180
COC(=O)C1CCC[C](C(=O)OO)C1,COC(=O)C1CCC[C-](C(=O)OO)C1,209
COC(=O)C1CCCC(C(=O)O[O])C1,COC(=O)C1CCCC(C(=O)O[O-])C1,226
COC(=O)[C]1CCCC(C(C)(C)C)C1,COC(=O)[C-]1CCCC(C(C)(C)C)C1,142
COC(=O)[C]1CCCC(C)C1,COC(=O)[C-]1CCCC(C)C1,140
COC(=O)[C]1CCCC(Cc2ccccc2)C1,COC(=O)[C-]1CCCC(Cc2ccccc2)C1,148
COC(=O)[C]1CCCC(Cl)C1,COC(=O)[C-]1CCCC(Cl)C1,175
COC(=O)[C]1CCCC(F)C1,COC(=O)[C-]1CCCC(F)C1,149
COC(=O)[C]1CCCC(O)C1,COC(=O)[C-]1CCCC(O)C1,163
COC(=O)C1CCCC([O])C1,COC(=O)C1CCCC([O-])C1,215
COC(=O)[C]1CCCC(OC)C1,COC(=O)[C-]1CCCC(OC)C1,153
COC(=O)[C]1CCCC(ON=O)C1,COC(=O)[C-]1CCCC(ON=O)C1,172